Distorted molecules, calculated positions (Å) and forces (kcal/mol/Å, ±0.2). Atoms in the order of the SMILES, hydrogens last

C/N=C\C=C/C#N

Energy above the relaxed shape: 13.6 kcal/mol

atom x y z Fx Fy Fz
C1 -2.147 0.822 0.573 83.7 14.3 16.3
N2 -1.266 -0.236 1.156 -16.3 -7.2 7.1
C3 -0.111 -0.539 0.691 -14.4 30.3 -23.1
C4 0.491 0.198 -0.473 10.8 -1.5 -10.8
C5 1.711 -0.185 -0.989 -70.5 41.3 12.9
C6 2.397 -1.244 -0.461 95.5 -127.1 61.2
N7 3.045 -2.162 0.001 -63.4 87.3 -44.4
H8 -2.329 0.670 -0.450 -14.4 -12.1 -29.7
H9 -3.002 0.968 1.156 -29.4 -6.5 16.1
H10 -1.583 1.782 0.611 -7.9 -9.1 1.4
H11 0.456 -1.365 1.164 -7.4 14.7 -7.7
H12 -0.052 1.081 -0.959 19.9 -34.7 21.8
H13 2.124 0.367 -1.781 13.7 10.1 -21.3

N#C[C@@H](C=O)CCCO

Energy above the relaxed shape: 32.0 kcal/mol

atom x y z Fx Fy Fz
N1 0.469 1.317 -2.537 -78.5 -61.0 75.7
C2 -0.294 0.730 -1.796 72.0 64.6 -75.4
C3 -1.150 0.009 -0.816 38.4 9.7 -92.9
C4 -0.814 -1.469 -0.973 -2.6 3.1 27.6
O5 -1.145 -2.148 -0.048 -5.0 -31.6 13.5
C6 -1.025 0.603 0.508 11.6 21.9 42.8
C7 0.403 0.797 1.139 -16.0 73.6 -118.2
C8 1.329 -0.339 1.085 -80.5 -90.5 -34.9
O9 1.593 -0.897 -0.252 31.9 84.1 -16.3
H10 -2.154 0.064 -1.208 -13.3 5.5 1.0
H11 -0.348 -1.912 -1.861 -0.8 11.0 -5.8
H12 -1.610 1.552 0.574 15.6 -14.4 -3.7
H13 -1.547 -0.101 1.079 -20.2 -21.6 35.1
H14 0.821 1.728 0.464 -10.5 -46.9 38.6
H15 0.216 1.209 2.070 2.4 11.0 47.6
H16 0.784 -1.227 1.548 19.4 23.1 -3.8
H17 2.202 -0.202 1.563 69.2 15.9 38.9
H18 2.065 -0.112 -0.763 -33.1 -57.7 30.4